# Conformers of C#C[C@H](CF)c1cc(O)c(Cl)c(O)c1N(C)C, calculated (isolated molecules, atoms numbered as in the SMILES, hydrogens last, machine-learned potential, ±0.1 kcal/mol)

| conformer | shape | ΔE (kcal/mol) |
| --- | --- | --- |
| 1 | C2-C3-C4-F5 175°; C2-C3-C6-C7 55°; C7-C8-O9-H23 -180°; C10-C12-O13-H24 -180°; C12-C14-N15-C16 -110° | 0.00 |
| 2 | C2-C3-C4-F5 176°; C2-C3-C6-C7 47°; C7-C8-O9-H23 -180°; C10-C12-O13-H24 0°; C12-C14-N15-C16 -64° | 1.28 |
| 3 | C2-C3-C4-F5 61°; C2-C3-C6-C7 26°; C7-C8-O9-H23 -1°; C10-C12-O13-H24 0°; C12-C14-N15-C16 59° | 2.80 |
| 4 | C2-C3-C4-F5 68°; C2-C3-C6-C7 -118°; C7-C8-O9-H23 180°; C10-C12-O13-H24 0°; C12-C14-N15-C16 -63° | 2.94 |